Tautomers (calculated, gas phase, 298.15 K, from a machine-learned potential, ±0.018 eV)

tautomer A: tautomer B, ΔH (A to B) (eV), ΔG (A to B) (eV), B at equilibrium (%)
- NC(=O)C=CC1CC1: N=C(O)C=CC1CC1, 0.481, 0.530, <1
- NC(=O)C=CCC(=O)O: N=C(O)C=CC=C(O)O, 1.325, 1.281, <1
- NC(=O)C=CCC(=O)O: N=C(O)CC=CC(=O)O, 0.537, 0.494, <1
- NC(=O)C=CCC(=O)O: N=C(O)C=CCC(=O)O, 0.542, 0.499, <1
- NC(=O)C=CCC(=O)O: NC(=O)CC=CC(=O)O, -0.022, -0.035, 80